**Calculated geometry (gas phase, Å, at the energy minimum)**

19
C7H10O2
H 1.3450 -0.2795 0.8048
H -0.1791 0.1083 -1.7922
H 1.3649 -0.6867 -1.5807
C -1.0368 -2.0775 0.2074
C 0.4021 -0.5057 -1.0982
H 0.5528 3.2634 -0.9499
H -1.4489 0.8564 0.4078
O 0.2135 2.3795 -0.8077
H 1.3434 2.1426 0.9178
H 2.1115 1.5710 -0.5763
O -1.8690 -1.3346 2.2779
C -0.7031 0.3107 0.9924
C -1.2533 -1.0697 1.2627
H -0.5879 0.8260 1.9451
C 1.1601 1.6475 -0.0402
C 0.6035 0.2596 0.2058
H -0.1999 -2.5663 -1.6488
H -1.5183 -3.0349 0.3517
C -0.3004 -1.8102 -0.8794
SMILES: O=C1C=CC[C@@H](CO)C1

49
C18H27N3S
C 1.3192 -0.4128 -3.6293
H -1.5885 1.2655 0.2199
C -1.2093 0.2404 0.1352
C 3.2263 -0.8241 -2.0116
N 3.6439 1.8803 -1.7295
H 0.3345 1.1350 -1.0958
H 1.8673 -0.4785 2.9012
H -1.3909 -0.5341 4.7883
H 2.0971 2.1539 -3.0330
H 1.6564 -0.2713 -4.6577
C 0.6392 0.8467 1.7414
H 0.5852 -0.5671 -0.7599
C 2.4210 0.0466 -2.7098
H -1.9037 0.8384 2.7946
H -0.1015 -1.1281 1.3476
C 1.3903 0.4994 3.0206
C -2.6001 -1.1473 2.4614
H 0.2313 1.8605 1.8238
H -2.2033 -2.1534 2.3005
C -3.1080 -0.1728 -1.4942
S -3.6617 -0.6929 1.0818
H 4.8679 -0.9069 -0.6060
H 1.1712 -1.4930 -3.4846
N 0.0865 0.3443 -3.4581
H -0.2967 -1.5298 3.8415
H -3.8989 0.5293 -1.2244
C 0.4467 0.4517 4.2135
C -0.1763 0.1754 -1.0121
H 0.0392 1.4509 4.3933
C -2.1471 0.4986 -2.4803
H 3.0968 -1.8964 -2.0799
C -1.4641 -0.1584 2.6697
H -2.0435 1.5630 -2.2601
H -0.4333 0.3153 -4.3251
H -0.9044 -1.2361 -2.4723
H -2.0385 -1.6734 -0.3505
H 1.3372 0.8581 0.9040
H -2.5416 0.4196 -3.4956
N 4.4129 1.0281 -1.0444
C -2.4009 -0.6492 -0.2127
H 2.1900 1.2216 3.1889
C 4.2104 -0.2765 -1.1890
C 2.6925 1.4069 -2.5259
H 0.9842 0.1600 5.1170
C -0.7776 -0.1440 -2.3844
C -0.5199 -0.1156 1.4625
C -0.6979 -0.5153 3.9441
H -3.5930 -1.0292 -1.9638
H -3.2464 -1.1833 3.3392
SMILES: c1cc(CN[C@@H]2CC[C@@H]3SC[C@H]4CCCC[C@@H]4[C@H]3C2)cnn1

20
C5H10F2N2O
H -1.4877 -1.2901 -0.8361
C -1.2683 1.1675 -0.1546
F 1.3992 0.8729 1.8562
H 1.3133 -2.0974 -0.8169
H 0.1287 1.2710 -1.7244
N -0.7138 -1.8338 -0.4741
H -2.3859 1.6101 1.4833
C 0.1684 1.1858 -0.6403
C 1.0630 -0.2913 1.2083
O -2.1852 0.7447 -0.8385
F 2.0458 -1.1852 1.4889
N -1.4641 1.6666 1.0903
C 0.5553 -1.3355 -0.9950
H 2.0260 0.1563 -0.5956
H 0.5431 -1.1342 -2.0719
H -0.8527 -2.7922 -0.7586
H 0.1356 -0.6603 1.6360
H -0.6923 1.9327 1.6725
C 1.0006 -0.0562 -0.2827
H 0.6709 2.0684 -0.2468
SMILES: NC[C@@H](CC(N)=O)C(F)F